Calculated binding of pairs of molecules (gas phase, best geometry found, against the relaxed molecules far apart, ±0.1 kcal/mol):

pair	interaction energy (kcal/mol)	closest contact
O=C=O (carbon dioxide) with NO (hydroxylamine)	-4.3	O···H 2.17 Å
COC/C=C/P with FC(F)F (fluoroform)	-4.7	O···H 2.51 Å
C=C(C)COC with N#Cc1ccccc1 (benzonitrile)	-5.2	O···H 2.24 Å
NC=O (formamide) with NO (hydroxylamine)	-8.6	O···H 1.90 Å
N/C=C/P with F (hydrogen fluoride)	-9.4	N···H 1.75 Å
NC(N)=[NH2+] (guanidinium) with OCCO (ethylene glycol)	-21.8	H···O 1.93 Å